# Calculated conformers of CSCCCP(C)C (gas phase, atoms numbered as in the SMILES, hydrogens last, ±0.4 kJ/mol)

conformer	shape	relative energy (kJ/mol)
1	C1-S2-C3-C4 -67°; S2-C3-C4-C5 -63°; C3-C4-C5-P6 180°; C4-C5-P6-C7 -174°	0.00
2	C1-S2-C3-C4 69°; S2-C3-C4-C5 177°; C3-C4-C5-P6 176°; C4-C5-P6-C7 75°	0.48
3	C1-S2-C3-C4 69°; S2-C3-C4-C5 177°; C3-C4-C5-P6 -179°; C4-C5-P6-C7 -76°	1.18
4	C1-S2-C3-C4 179°; S2-C3-C4-C5 180°; C3-C4-C5-P6 177°; C4-C5-P6-C7 75°	1.99
5	C1-S2-C3-C4 178°; S2-C3-C4-C5 65°; C3-C4-C5-P6 176°; C4-C5-P6-C7 175°	2.01